## Enthalpies of isomers (computed, gas phase, 298.15 K)

### C13H17FN2O2S (±0.013 eV)

isomer: enthalpy above the lowest of these (eV)
C#CCC(C)(C)OC[C@@H]1C[C@H](Oc2nsnc2F)C1: 0.002
C#CCC(C)(C)OC[C@@H]1C[C@@H](Oc2nsnc2F)C1: 0.000

### C2H7FN2O (±0.013 eV)

NC(N)(O)CF: 0.377
NC[C@](N)(O)F: 0.000

### C11H17F3OS2 (±0.012 eV)

CCO[C@]1(C(F)(F)F)CS[C@@H]2SCCC[C@@H]2C1: 0.259
CCO[C@]1(C(F)(F)F)CS[C@H]2SCCC[C@@H]2C1: 0.184
CCO[C@]1(C(F)(F)F)CS[C@@H]2SCCC[C@H]2C1: 0.036
CCO[C@]1(C(F)(F)F)CS[C@H]2SCCC[C@H]2C1: 0.000

### C11H16F3NOS2 (±0.03 eV)

CS[C@]12NC[C@H](C=O)[C@H]1CCC[C@@H](C(F)(F)F)S2: 1.123
CC(=O)N[C@H]1CCC[C@H]2[C@H](S)SC[C@@]21C(F)(F)F: 0.000

### C9H9NO (±0.02 eV)

C#C[C@H]1CCN(C#C)C(=O)C1: 3.640
C=C/C=C(\C=C)C(=O)CC#N: 2.192
C=C/C=C(\C#N)C(=O)CC=C: 2.080
[C-]#[N+]Cc1ccc(OC)cc1: 1.875
CO[C@H](C#N)c1ccccc1: 1.125
COc1c[nH]c2ccccc12: 0.697
Nc1cccc(/C=C/C=O)c1: 0.663
N#Cc1cccc(CCO)c1: 0.487
N#CC[C@H](O)c1ccccc1: 0.468
OCc1c[nH]c2ccccc12: 0.212
C=Cc1cccc(C(N)=O)c1: 0.048
NC(=O)/C=C/c1ccccc1: 0.000

### C14H12O2S (±0.012 eV)

O=C(O)Cc1cccc(/C=C\c2cccs2)c1: 0.118
O=C(O)Cc1cccc(/C=C/c2cccs2)c1: 0.000

### C11H14ClN (±0.01 eV)

CN(C)c1cccc(/C=C\CCl)c1: 0.026
CN(C)c1cccc(/C=C/CCl)c1: 0.000

### C16H27N5OS (±0.04 eV)

CN[C@]12CCC[C@H](OC)[C@@H]1[C@@](CN)(SCc1cnnnc1)CC2: 2.110
CNCC(C)(C)N(C)c1nnc(CCO)c2c(SC)cn(C)c12: 1.017
O[C@H](c1nnc[nH]1)[C@H]1CNCS[C@H]1C[C@H]1C[C@H]2CCCN[C@H]2C1: 0.000